# Conformers (computed, isolated molecules, atoms numbered as in the SMILES, hydrogens last, machine-learned potential, ±0.1 kcal/mol)

## O=C/C(O)=C\C(=O)CS

| conformer | shape | ΔE (kcal/mol) |
| --- | --- | --- |
| 1 | O1-C2-C3-O4 -1°; C2-C3-O4-H11 0°; C3-C5-C6-O7 -7°; C5-C6-C8-S9 72°; C6-C8-S9-H15 60°; hydrogen bond O4-H···O1 1.98 Å | 0.00 |
| 2 | O1-C2-C3-O4 -1°; C2-C3-O4-H11 1°; C3-C5-C6-O7 -10°; C5-C6-C8-S9 -73°; C6-C8-S9-H15 72°; hydrogen bond O4-H···O1 1.98 Å | 1.18 |
| 3 | O1-C2-C3-O4 2°; C2-C3-O4-H11 -1°; C3-C5-C6-O7 12°; C5-C6-C8-S9 60°; C6-C8-S9-H15 -168°; hydrogen bond O4-H···O1 1.98 Å | 2.24 |

## O=C/C(O)=C\C(=O)Cc1ccc(Cl)cc1

| conformer | shape | ΔE (kcal/mol) |
| --- | --- | --- |
| 1 | O1-C2-C3-O4 0°; C2-C3-O4-H17 0°; C3-C5-C6-O7 -2°; C5-C6-C8-C9 71°; C6-C8-C9-C10 64°; hydrogen bond O4-H···O1 1.98 Å | 0.00 |
| 2 | O1-C2-C3-O4 -1°; C2-C3-O4-H17 1°; C3-C5-C6-O7 -11°; C5-C6-C8-C9 70°; C6-C8-C9-C10 -112°; hydrogen bond O4-H···O1 1.98 Å | 0.00 |
| 3 | O1-C2-C3-O4 1°; C2-C3-O4-H17 -1°; C3-C5-C6-O7 4°; C5-C6-C8-C9 175°; C6-C8-C9-C10 -113°; hydrogen bond O4-H···O1 1.98 Å | 0.83 |
| 4 | O1-C2-C3-O4 1°; C2-C3-O4-H17 -1°; C3-C5-C6-O7 7°; C5-C6-C8-C9 177°; C6-C8-C9-C10 -99°; hydrogen bond O4-H···O1 1.98 Å | 0.85 |